**Electron affinities of radicals (computed, isolated molecules, 298.15 K, ±0.02 eV)**

{"radical": "C[CH]C(=O)C=CCOC(C)=O", "anion": "C[CH-]C(=O)C=CCOC(C)=O", "electron_affinity_ev": 2.012}
{"radical": "[CH2]C(=O)OCC=CC(=O)CC", "anion": "[CH2-]C(=O)OCC=CC(=O)CC", "electron_affinity_ev": 2.095}